# Reaction enthalpies from bond strengths, computed (isolated molecules, 298.15 K, bond dissociation enthalpies in kJ/mol, ±3 kJ/mol)

CSC1CCCC(CCC2CS2)O1 + CCl (chloromethane) -> CCCC1CS1 + CSC1CCCC(Cl)O1: ΔH -7 kJ/mol
  broken: C-C in CSC1CCCC(CCC2CS2)O1 375, C-Cl in CCl (chloromethane) 350
  formed: C-C in CCCC1CS1 376, C-Cl in CSC1CCCC(Cl)O1 356